# Isomers, calculated (gas phase, 298.15 K)

## C17H25N3O2S (±0.04 eV)

| isomer | enthalpy above the lowest of these (eV) |
| --- | --- |
| OCC/C(=C/[C@@H]1CN[C@H](/C=N/O)S1)c1[nH]cc2c1CCCCC2 | 1.637 |
| C[C@@H]1[C@@H](CO)C[C@@H](/N=N/c2coc3c2CCN3)[C@@H]2CC[C@@H](S)[C@H]12 | 1.778 |
| C[C@@H](CNS(=O)(=O)c1[nH]cc2ccncc12)C1CCCCCC1 | 0.000 |

## C10H18N2O (±0.01 eV)

| isomer | enthalpy above the lowest of these (eV) |
| --- | --- |
| C1C[C@@H]2CNCC[C@]23NCO[C@H]3C1 | 0.949 |
| C1C[C@@H]2CNCC[C@@]23NCO[C@@H]3C1 | 0.093 |
| C1C[C@@H]2CNCC[C@@]23NCO[C@H]3C1 | 0.000 |
| C1C[C@@H]2CNCC[C@]23NCO[C@@H]3C1 | 0.002 |